**Computed vibrations (gas phase, harmonic)**

N[C@@H]1C[C@@H]2CCO[C@@H](CO)C[C@@H]21, C9H17NO2:

Vibrational wavenumbers, cm⁻¹: 52, 98, 129, 180, 213, 235, 262, 268, 283, 332, 386, 404, 441, 479, 490, 517, 580, 644, 677, 780, 804, 831, 846, 877, 905, 940, 956, 975, 1000, 1021, 1031, 1053, 1082, 1100, 1107, 1136, 1159, 1174, 1184, 1198, 1204, 1240, 1256, 1265, 1281, 1284, 1291, 1308, 1320, 1332, 1345, 1375, 1395, 1401, 1403, 1416, 1436, 1446, 1490, 1493, 1504, 1508, 1515, 1659, 2993, 3000, 3006, 3022, 3035, 3043, 3054, 3062, 3066, 3072, 3084, 3096, 3102, 3120, 3503, 3592, 3804
Zero-point energy: 163.9 kcal/mol
Entropy at 298.15 K (vibrations below 60 cm^-1 counted as 60): 435.0 J/(mol K)
Rotational constants (GHz): 1.578, 0.646, 0.497

N[C@@H]1C[C@@H]2CCO[C@H](CO)C[C@@H]21, C9H17NO2:

Vibrational wavenumbers, cm⁻¹: 67, 101, 124, 141, 197, 215, 249, 274, 317, 342, 376, 397, 434, 467, 482, 522, 544, 593, 640, 746, 815, 824, 854, 893, 919, 935, 962, 983, 1012, 1032, 1051, 1085, 1092, 1099, 1113, 1137, 1166, 1171, 1188, 1198, 1206, 1241, 1255, 1263, 1271, 1287, 1296, 1303, 1319, 1353, 1364, 1381, 1394, 1398, 1408, 1420, 1436, 1449, 1475, 1486, 1497, 1503, 1508, 1659, 2981, 2995, 3004, 3013, 3030, 3035, 3045, 3050, 3063, 3071, 3079, 3097, 3103, 3119, 3504, 3593, 3806
Zero-point energy: 163.7 kcal/mol
Entropy at 298.15 K (vibrations below 60 cm^-1 counted as 60): 438.3 J/(mol K)
Rotational constants (GHz): 1.564, 0.619, 0.475

N[C@@H]1C[C@@H]2CCS[C@@H]2CN1, C7H14N2S:

Vibrational wavenumbers, cm⁻¹: 92, 120, 191, 234, 269, 296, 322, 375, 426, 465, 504, 516, 606, 623, 707, 733, 781, 847, 858, 891, 918, 930, 958, 1000, 1018, 1037, 1055, 1083, 1101, 1129, 1165, 1174, 1193, 1223, 1242, 1251, 1283, 1297, 1317, 1333, 1340, 1354, 1366, 1400, 1404, 1434, 1477, 1489, 1498, 1502, 1509, 1662, 2926, 2936, 3023, 3043, 3044, 3053, 3067, 3081, 3092, 3099, 3125, 3492, 3522, 3581
Zero-point energy: 134.5 kcal/mol
Entropy at 298.15 K (vibrations below 60 cm^-1 counted as 60): 391.4 J/(mol K)
Rotational constants (GHz): 1.949, 0.914, 0.777

N[C@@H]1C[C@@H]2CNS[C@@H]2C[C@@]1(/N=N/c1nnc[nH]1)OC(F)(F)F, C10H14F3N7OS:

Vibrational wavenumbers, cm⁻¹: 34, 37, 43, 53, 70, 82, 103, 122, 139, 162, 212, 224, 238, 252, 270, 298, 316, 355, 363, 381, 427, 439, 462, 472, 503, 516, 544, 573, 601, 616, 644, 655, 674, 686, 712, 719, 724, 738, 750, 844, 856, 875, 885, 894, 915, 962, 963, 967, 983, 1013, 1031, 1033, 1056, 1067, 1080, 1086, 1097, 1115, 1127, 1133, 1152, 1185, 1205, 1228, 1235, 1237, 1256, 1277, 1289, 1301, 1309, 1337, 1344, 1355, 1369, 1376, 1378, 1403, 1416, 1438, 1442, 1484, 1488, 1503, 1528, 1539, 1565, 1652, 3023, 3052, 3062, 3066, 3074, 3086, 3102, 3108, 3124, 3278, 3493, 3498, 3587, 3658
Zero-point energy: 171.1 kcal/mol
Entropy at 298.15 K (vibrations below 60 cm^-1 counted as 60): 597.5 J/(mol K)
Rotational constants (GHz): 0.426, 0.165, 0.142

N[C@@H]1C[C@@H]2CNS[C@@H]2C[C@]1(/N=N/c1nnc[nH]1)OC(F)(F)F, C10H14F3N7OS:

Vibrational wavenumbers, cm⁻¹: 21, 36, 43, 51, 54, 70, 112, 130, 133, 155, 188, 224, 236, 254, 279, 286, 308, 320, 350, 358, 386, 426, 451, 474, 514, 533, 560, 562, 593, 608, 611, 636, 652, 686, 703, 712, 722, 765, 788, 815, 855, 860, 876, 894, 911, 949, 965, 976, 993, 1023, 1033, 1037, 1059, 1065, 1084, 1092, 1101, 1132, 1144, 1158, 1185, 1193, 1200, 1203, 1226, 1237, 1249, 1261, 1292, 1299, 1305, 1336, 1346, 1361, 1367, 1378, 1386, 1394, 1418, 1433, 1439, 1475, 1489, 1508, 1527, 1539, 1560, 1671, 3030, 3035, 3044, 3056, 3065, 3098, 3102, 3108, 3122, 3278, 3489, 3506, 3590, 3649
Zero-point energy: 170.8 kcal/mol
Entropy at 298.15 K (vibrations below 60 cm^-1 counted as 60): 603.4 J/(mol K)
Rotational constants (GHz): 0.324, 0.190, 0.149

N[C@@H]1C[C@@H]2N[C@@H]2[C@H]1/N=C/[C@@H]1CCCC[C@H]2CCC[C@H]21, C16H27N3:

Vibrational wavenumbers, cm⁻¹: 18, 41, 47, 65, 85, 105, 136, 176, 195, 221, 250, 266, 290, 315, 321, 339, 354, 370, 378, 417, 443, 464, 492, 506, 518, 597, 641, 703, 733, 767, 794, 805, 810, 837, 845, 862, 862, 877, 888, 908, 915, 922, 931, 943, 961, 970, 981, 998, 1006, 1024, 1031, 1038, 1049, 1066, 1068, 1087, 1097, 1103, 1111, 1117, 1130, 1136, 1150, 1157, 1191, 1195, 1198, 1212, 1234, 1241, 1252, 1260, 1267, 1280, 1286, 1299, 1312, 1313, 1319, 1321, 1325, 1330, 1344, 1347, 1352, 1362, 1378, 1383, 1393, 1402, 1407, 1409, 1418, 1422, 1444, 1482, 1488, 1489, 1493, 1495, 1498, 1502, 1518, 1657, 1716, 2971, 2979, 2988, 3012, 3014, 3014, 3017, 3026, 3036, 3040, 3050, 3054, 3058, 3059, 3061, 3061, 3070, 3078, 3087, 3092, 3110, 3119, 3177, 3190, 3487, 3521, 3578
Zero-point energy: 262.9 kcal/mol
Entropy at 298.15 K (vibrations below 60 cm^-1 counted as 60): 557.8 J/(mol K)
Rotational constants (GHz): 0.728, 0.190, 0.165